**Computed reaction thermochemistry (gas phase, 298.15 K, from a machine-learned potential, ±0.6 kcal/mol)**

{"reaction": "CCC(C)(C)C + OCCCl ⇌ CC(C)(C)CC(Cl)CO + methane (C)", "type": "reverse of the exchange of groups with methane", "heat_of_reaction_kcal_per_mol": -4.9, "gibbs_energy_of_reaction_kcal_per_mol": -2.2, "log10_k": 1.6}
{"reaction": "CN(C)CC(=O)CP(=O)(O)O + hydrogen ([H][H]) ⇌ CN(C)CC(O)CP(=O)(O)O", "type": "reverse of the loss of hydrogen from the alcohol", "heat_of_reaction_kcal_per_mol": -19.1, "gibbs_energy_of_reaction_kcal_per_mol": -9.1, "log10_k": 6.7}
{"reaction": "O=C(OCO)c1cccc(CCBr)c1 ⇌ C=Cc1cccc(C(=O)OCO)c1 + hydrogen bromide (Br)", "type": "reverse of the addition of hydrogen bromide to the C=C bond", "heat_of_reaction_kcal_per_mol": 15.0, "gibbs_energy_of_reaction_kcal_per_mol": 4.2, "log10_k": -3.1}